**Bonds broken and formed, computed (isolated molecules, 298.15 K, bond dissociation enthalpies in kJ/mol, ±3 kJ/mol)**

CN(c1cnn[nH]1)C1COC(C(C)(C)C)c2n[nH]cc21 + chlorine, ClCl → CN(c1cnn[nH]1)C1(Cl)COC(C(C)(C)C)c2n[nH]cc21 + hydrogen chloride, Cl: ΔH -140 kJ/mol
  broken: C-H in CN(c1cnn[nH]1)C1COC(C(C)(C)C)c2n[nH]cc21 361, Cl-Cl in chlorine, ClCl 242
  formed: C-Cl in CN(c1cnn[nH]1)C1(Cl)COC(C(C)(C)C)c2n[nH]cc21 312, H-Cl in hydrogen chloride, Cl 431